Bond strengths (computed, gas phase, 298.15 K, ±2 kJ/mol):

NC(=O)C1CCCC(c2ccccc2)C1:

bond	radicals formed	bond dissociation enthalpy (kJ/mol)
C-H	NC(=O)C1CCCC(c2cc[c]cc2)C1 + [H] (hydrogen atom)	472.3
C-H	NC(=O)C1CCCC(c2c[c]ccc2)C1 + [H] (hydrogen atom)	470.4
C-H	NC(=O)C1CCCC(c2[c]cccc2)C1 + [H] (hydrogen atom)	470.3
N-H	[NH]C(=O)C1CCCC(c2ccccc2)C1 + [H] (hydrogen atom)	467.8
C-C	NC(=O)C1C[CH]CCC1 + [c]1ccccc1 (phenyl radical)	426.3
C-H	NC(=O)C1CC[CH]C(c2ccccc2)C1 + [H] (hydrogen atom)	415.4
C-H	NC(=O)C1[CH]CCC(c2ccccc2)C1 + [H] (hydrogen atom)	414.5
C-H	NC(=O)C1C[CH]CC(c2ccccc2)C1 + [H] (hydrogen atom)	413.6
C-H	NC(=O)C1[CH]C(c2ccccc2)CCC1 + [H] (hydrogen atom)	413.4
C-N	[NH2] (amino radical) + O=[C]C1CCCC(c2ccccc2)C1	411.9
C-H	NC(=O)[C]1CCCC(c2ccccc2)C1 + [H] (hydrogen atom)	385.8
C-H	NC(=O)C1CCC[C](c2ccccc2)C1 + [H] (hydrogen atom)	369.6
C-C	N[C]=O + [CH]1CCCC(c2ccccc2)C1	361.4

CSc1n[nH]nc1C#N:

bond	radicals formed	bond dissociation enthalpy (kJ/mol)
C-C	CSc1[c]n[nH]n1 + [C]#N	578.5
N-H	CSC1=N[N]N=C1C#N + [H] (hydrogen atom)	414.9
C-H	[CH2]Sc1n[nH]nc1C#N + [H] (hydrogen atom)	401.1
C-S	C[S] + N#Cc1[c]n[nH]n1	397.4
C-S	[CH3] (methyl radical) + N#Cc1n[nH]nc1[S]	298.1

C#CN1CCOC(C(C)C)C1:

bond	radicals formed	bond dissociation enthalpy (kJ/mol)
C-N	[C]#C + CC(C)C1C[N]CCO1	475.9
C-H	[C]#CN1CCOC(C(C)C)C1 + [H] (hydrogen atom)	474.4
C-H	C#CN1CCOC(C([CH2])C)C1 + [H] (hydrogen atom)	424.2
C-H	C#CN1C[CH]OC(C(C)C)C1 + [H] (hydrogen atom)	407.8
C-H	C#CN1CCOC([C](C)C)C1 + [H] (hydrogen atom)	406.0
C-H	C#CN1CCO[C](C(C)C)C1 + [H] (hydrogen atom)	401.6
C-H	C#CN1[CH]COC(C(C)C)C1 + [H] (hydrogen atom)	395.1
C-H	C#CN1[CH]C(C(C)C)OCC1 + [H] (hydrogen atom)	393.1
C-C	C#CN1CCOC([CH]C)C1 + [CH3] (methyl radical)	369.9
C-C	C#CN1C[CH]OCC1 + C[CH]C (isopropyl radical)	364.0

CC(C)(C)c1ccon1:

bond	radicals formed	bond dissociation enthalpy (kJ/mol)
C-H	CC(C)(C)c1[c]con1 + [H] (hydrogen atom)	505.5
C-H	CC(C)(C)c1c[c]on1 + [H] (hydrogen atom)	491.2
C-C	C[C](C)C (tert-butyl radical) + [c]1ccon1	441.7
C-H	[CH2]C(C)(C)c1ccon1 + [H] (hydrogen atom)	426.5
C-C	[CH3] (methyl radical) + C[C](C)c1ccon1	323.3

Clc1cc(C2CC2)on1:

bond	radicals formed	bond dissociation enthalpy (kJ/mol)
C-H	Clc1[c]c(C2CC2)on1 + [H] (hydrogen atom)	511.7
C-C	Clc1c[c]on1 + [CH]1CC1	508.1
C-H	Clc1cc(C2[CH]C2)on1 + [H] (hydrogen atom)	455.7
C-H	Clc1cc([C]2CC2)on1 + [H] (hydrogen atom)	412.0
C-Cl	[Cl] (chlorine atom) + [c]1cc(C2CC2)on1	406.0

CN(C)c1c[nH]c2cc(-c3ccccc3)ccc12:

bond	radicals formed	bond dissociation enthalpy (kJ/mol)
C-C	CN(C)c1c[nH]c2c[c]ccc12 + [c]1ccccc1 (phenyl radical)	494.9
C-H	CN(C)c1c[nH]c2[c]c(-c3ccccc3)ccc12 + [H] (hydrogen atom)	474.5
C-H	CN(C)c1c[nH]c2cc(-c3cc[c]cc3)ccc12 + [H] (hydrogen atom)	472.2
C-H	CN(C)c1c[nH]c2cc(-c3ccccc3)[c]cc12 + [H] (hydrogen atom)	471.9
C-H	CN(C)c1c[nH]c2cc(-c3c[c]ccc3)ccc12 + [H] (hydrogen atom)	470.1
C-H	CN(C)c1c[nH]c2cc(-c3ccccc3)c[c]c12 + [H] (hydrogen atom)	469.9
C-H	CN(C)c1c[nH]c2cc(-c3[c]cccc3)ccc12 + [H] (hydrogen atom)	469.7
C-H	CN(C)c1[c][nH]c2cc(-c3ccccc3)ccc12 + [H] (hydrogen atom)	458.1
C-N	C[N]C + [c]1c[nH]c2cc(-c3ccccc3)ccc12	416.8
C-H	[CH2]N(C)c1c[nH]c2cc(-c3ccccc3)ccc12 + [H] (hydrogen atom)	384.9
N-H	CN(C)C1=C[N]c2cc(-c3ccccc3)ccc21 + [H] (hydrogen atom)	334.8
C-N	[CH3] (methyl radical) + C[N]c1c[nH]c2cc(-c3ccccc3)ccc12	270.3